Electron affinities of radicals (calculated, isolated molecules, 298.15 K, machine-learned potential, ±0.5 kcal/mol):

{"radical": "COC(CCCO)=N[CH]S(C)=O", "anion": "COC(CCCO)=N[CH-]S(C)=O", "electron_affinity_kcal_per_mol": 40.1}
{"radical": "[CH2]S(=O)CN=C(CCCO)OC", "anion": "[CH2-]S(=O)CN=C(CCCO)OC", "electron_affinity_kcal_per_mol": 50.9}
{"radical": "COCC(C)([O])O", "anion": "COCC(C)([O-])O", "electron_affinity_kcal_per_mol": 58.8}
{"radical": "COC(CCC[O])=NCS(C)=O", "anion": "COC(CCC[O-])=NCS(C)=O", "electron_affinity_kcal_per_mol": 60.5}
{"radical": "COC(=O)C1=Cc2cccc(C#N)c2[N]1", "anion": "COC(=O)c1cc2cccc(C#N)c2[n-]1", "electron_affinity_kcal_per_mol": 78.9}
{"radical": "[NH]C(=O)c1nc(Cl)cs1", "anion": "[NH-]C(=O)c1nc(Cl)cs1", "electron_affinity_kcal_per_mol": 80.9}